## Computed electron affinities of radicals (isolated molecules, 298.15 K, machine-learned potential, ±0.019 eV)

| radical | anion | electron affinity (eV) |
| --- | --- | --- |
| CSC([O])=CC(C)=O | CSC([O-])=CC(C)=O | 2.794 |
| [NH]CC(=O)C=CO | [NH-]CC(=O)C=CO | 1.160 |
| N[CH]C(=O)C=CO | N[CH-]C(=O)C=CO | 1.518 |
| NCC(=O)C=C[O] | NCC(=O)C=C[O-] | 3.018 |